Calculated conformers (isolated molecules, atoms numbered as in the SMILES, hydrogens last, from a machine-learned potential, ±0.1 kcal/mol):

C[S@](=O)[C@@](N)(O)CCC(=O)O

conformer,shape,energy above the lowest (kcal/mol)
1,C1-S2-C4-N5 51°; S2-C4-N5-H15 -80°; S2-C4-O6-H17 -51°; S2-C4-C7-C8 180°; C4-C7-C8-C9 -84°; hydrogen bond O6-H···O3 2.22 Å,0.00
2,C1-S2-C4-N5 -48°; S2-C4-N5-H15 -155°; S2-C4-O6-H17 32°; S2-C4-C7-C8 -170°; C4-C7-C8-C9 172°; hydrogen bond O6-H···O3 1.94 Å,0.30
3,C1-S2-C4-N5 51°; S2-C4-N5-H15 171°; S2-C4-O6-H17 -51°; S2-C4-C7-C8 -63°; C4-C7-C8-C9 178°; hydrogen bond O6-H···O3 2.29 Å,1.10
4,C1-S2-C4-N5 54°; S2-C4-N5-H15 165°; S2-C4-O6-H17 -53°; S2-C4-C7-C8 -172°; C4-C7-C8-C9 176°,1.18
5,C1-S2-C4-N5 -71°; S2-C4-N5-H15 82°; S2-C4-O6-H17 93°; S2-C4-C7-C8 -174°; C4-C7-C8-C9 86°; hydrogen bond O6-H···O10 1.89 Å,1.38

C[S@](=O)/C=C/[C@H](C=O)C(F)F

conformer,shape,energy above the lowest (kcal/mol)
1,C1-S2-C4-C5 118°; C4-C5-C6-C7 133°; C5-C6-C7-O8 -142°; C5-C6-C9-F10 -64°,0.00
2,C1-S2-C4-C5 115°; C4-C5-C6-C7 -118°; C5-C6-C7-O8 -144°; C5-C6-C9-F10 -66°,0.01
3,C1-S2-C4-C5 115°; C4-C5-C6-C7 -125°; C5-C6-C7-O8 159°; C5-C6-C9-F10 58°,0.07
4,C1-S2-C4-C5 117°; C4-C5-C6-C7 43°; C5-C6-C7-O8 1°; C5-C6-C9-F10 -170°,0.29
5,C1-S2-C4-C5 116°; C4-C5-C6-C7 30°; C5-C6-C7-O8 11°; C5-C6-C9-F10 -168°,0.32

C[S@](=O)/C=C\[C@H](C=O)C(F)F

conformer,shape,energy above the lowest (kcal/mol)
1,C1-S2-C4-C5 127°; C4-C5-C6-C7 -82°; C5-C6-C7-O8 -131°; C5-C6-C9-F10 52°,0.00
2,C1-S2-C4-C5 113°; C4-C5-C6-C7 -155°; C5-C6-C7-O8 9°; C5-C6-C9-F10 179°,0.30
3,C1-S2-C4-C5 137°; C4-C5-C6-C7 44°; C5-C6-C7-O8 33°; C5-C6-C9-F10 -56°,0.45

C[S@](=O)/C=C\[C@@H](C=O)C(F)F

conformer,shape,energy above the lowest (kcal/mol)
1,C1-S2-C4-C5 109°; C4-C5-C6-C7 -48°; C5-C6-C7-O8 -38°; C5-C6-C9-F10 57°,0.00
2,C1-S2-C4-C5 128°; C4-C5-C6-C7 153°; C5-C6-C7-O8 -9°; C5-C6-C9-F10 -62°,0.47
3,C1-S2-C4-C5 110°; C4-C5-C6-C7 82°; C5-C6-C7-O8 136°; C5-C6-C9-F10 -52°,1.01
4,C1-S2-C4-C5 -118°; C4-C5-C6-C7 82°; C5-C6-C7-O8 -41°; C5-C6-C9-F10 177°,1.88

Cc1ncnc(CO)c1SC[C@]1(Br)NCC[C@]1(C)S(C)(=O)=O

conformer,shape,energy above the lowest (kcal/mol)
1,N5-C6-C7-O8 1°; C6-C7-O8-H29 -1°; C6-C9-S10-C11 116°; C9-S10-C11-C12 155°; S10-C11-C12-Br13 63°; hydrogen bond O8-H···N5 1.97 Å,0.00
2,N5-C6-C7-O8 -3°; C6-C7-O8-H29 5°; C6-C9-S10-C11 119°; C9-S10-C11-C12 -91°; S10-C11-C12-Br13 77°; hydrogen bond O8-H···N5 1.97 Å,0.40
3,N5-C6-C7-O8 -1°; C6-C7-O8-H29 1°; C6-C9-S10-C11 -123°; C9-S10-C11-C12 96°; S10-C11-C12-Br13 -66°; hydrogen bond O8-H···N5 1.97 Å,0.74
4,N5-C6-C7-O8 119°; C6-C7-O8-H29 66°; C6-C9-S10-C11 -71°; C9-S10-C11-C12 -93°; S10-C11-C12-Br13 77°,2.74
5,N5-C6-C7-O8 -4°; C6-C7-O8-H29 6°; C6-C9-S10-C11 -116°; C9-S10-C11-C12 78°; S10-C11-C12-Br13 61°; hydrogen bond O8-H···N5 1.98 Å; hydrogen bond N14-H···O22 2.25 Å,3.14

CN(C)c1sc(P(C)C)cc1NCc1cc(Br)c(/C=N/O)[nH]1

conformer,shape,energy above the lowest (kcal/mol)
1,C1-N2-C4-S5 -56°; S5-C6-P7-C8 -58°; C10-C11-N12-C13 -58°; C11-N12-C13-C14 -57°; N12-C13-C14-C15 -104°,0.00
2,C1-N2-C4-S5 -13°; S5-C6-P7-C8 -41°; C10-C11-N12-C13 132°; C11-N12-C13-C14 -44°; N12-C13-C14-C15 -87°,1.34
3,C1-N2-C4-S5 118°; S5-C6-P7-C8 -48°; C10-C11-N12-C13 89°; C11-N12-C13-C14 72°; N12-C13-C14-C15 -112°,3.76
4,C1-N2-C4-S5 112°; S5-C6-P7-C8 -49°; C10-C11-N12-C13 125°; C11-N12-C13-C14 174°; N12-C13-C14-C15 147°,3.98
5,C1-N2-C4-S5 -40°; S5-C6-P7-C8 -178°; C10-C11-N12-C13 42°; C11-N12-C13-C14 -175°; N12-C13-C14-C15 -143°,4.26